**Molecules in contact (calculated, gas phase, best geometry found, against the relaxed molecules far apart, machine-learned potential, ±0.4 kJ/mol)**

| pair | energy gained on contact (kJ/mol) | closest contact |
| --- | --- | --- |
| Fc1ccn[nH]1 with CCO (ethanol) | 37 | H···O 1.84 Å |
| CS(=O)(=O)CS with Nc1ccccc1 (aniline) | 38 | H···N 2.13 Å |
| c1cc[nH]c1 (pyrrole) with CC(C)=O (acetone) | 29 | H···O 1.97 Å |
| OCC/C=C/Br with O=c1cc[nH]c(=O)[nH]1 (uracil) | 38 | H···O 1.86 Å |
| N#C/C=C/[SiH3] with CBr (bromomethane) | 17 | N···H 2.41 Å |
| CC(=O)OC=S with COC=O (methyl formate) | 23 | H···O 2.53 Å |
| C[C@@H](F)[C@@H]1CO1 with c1ccsc1 (thiophene) | 16 | F···H 2.71 Å |
| C=C (ethylene) with C1=CCC=C1 (cyclopentadiene) | 10 | H···H 2.62 Å |
| C=CN(C)CBr with ClC(Cl)Cl (chloroform) | 24 | H···H 2.63 Å |
| [SiH3]C1CCC1 with c1cc[nH]c1 (pyrrole) | 17 | H···H 2.30 Å |
| N/N=C/S with FC(F)F (fluoroform) | 19 | N···H 2.40 Å |
| C=CC[C@@H](O)S with CBr (bromomethane) | 13 | O···H 2.48 Å |

18
Fc1ccn[nH]1 and CCO, energy gained on contact 37 kJ/mol
F -1.7661 2.9602 -0.3594
C -0.5261 2.5031 -0.4082
C 0.6583 3.1577 -0.6157
C 1.6015 2.1107 -0.5526
N 1.0367 0.9293 -0.3280
N -0.2872 1.1965 -0.2416
H 0.8118 4.2061 -0.7852
H 2.6699 2.1730 -0.6645
H -0.9429 0.4389 -0.0687
C 0.3596 -2.5682 0.0314
C -0.5882 -1.9660 1.0429
O -1.6284 -1.1996 0.4229
H 1.1278 -3.1474 0.5428
H 0.8431 -1.7838 -0.5469
H -0.1702 -3.2413 -0.6443
H -0.0638 -1.2631 1.6859
H -1.0351 -2.7352 1.6751
H -2.1006 -1.7708 -0.1857

20
c1cc[nH]c1 and CC(C)=O, energy gained on contact 29 kJ/mol
C 2.9602 1.3395 -1.1391
C 2.2953 1.2466 -2.3912
C 1.2878 0.3217 -2.2480
N 1.3219 -0.1484 -0.9653
C 2.3323 0.4672 -0.2810
H 3.8008 1.9656 -0.8965
H 2.5293 1.7883 -3.2907
H 0.5591 -0.0393 -2.9512
H 0.6651 -0.8024 -0.5628
H 2.5265 0.2313 0.7499
C -2.7736 -1.6217 1.7648
C -1.6084 -0.9787 1.0643
C -1.4834 0.5152 1.1914
O -0.8120 -1.6429 0.4293
H -2.6977 -2.7022 1.7041
H -2.8127 -1.3016 2.8056
H -3.7003 -1.2920 1.2935
H -2.4256 0.9925 0.9229
H -0.6806 0.8936 0.5661
H -1.2840 0.7675 2.2339